Heats of reaction, calculated (isolated molecules, 298.15 K, from a machine-learned potential, ±0.03 eV)

reaction: type, heat of reaction (eV), Gibbs energy of reaction (eV)
CC(C)(C)CC(=O)Cc1ccccc1 + O[N+](=O)[O-] → CC(C)(C)CC(=O)Cc1ccccc1[N+](=O)[O-] + O: nitration of the aromatic ring with nitric acid, -1.275, -1.188
CC(C)(C)CC(=O)Cc1ccccc1 + ClCl → CC(C)(C)C(Cl)C(=O)Cc1ccccc1 + Cl: chlorination of a saturated carbon, -1.214, -1.177
CC(C)(C)CC(=O)Cc1ccccc1 + CO → COC(O)(Cc1ccccc1)CC(C)(C)C: addition of methanol to the carbonyl group, -0.253, 0.338
CC(C)(C)CC(=O)Cc1ccccc1 + C → CCC(C)(C)C + O=CCc1ccccc1: exchange of groups with methane, 0.456, 0.305
CC(C)(C)CC(=O)Cc1ccccc1 + O → CC(C)(C)CC(O)(O)Cc1ccccc1: hydration of the carbonyl group, -0.116, 0.408
CC(C)(C)CC(=O)Cc1ccccc1 + C#N → CC(C)(C)CC(O)(C#N)Cc1ccccc1: addition of hydrogen cyanide to the carbonyl group, -0.429, 0.084
CC(C)(C)CC(=O)Cc1ccccc1 + [H][H] → CC(C)(C)CC(O)Cc1ccccc1: hydrogenation of the C=O bond, -0.609, -0.234
CC(C)(C)CC(=O)Cc1ccccc1 + NO → CC(C)(C)CC(Cc1ccccc1)=NO + O: oxime formation, -0.466, -0.380
CC(C)CC(=O)CC(C)(C)C + C#N → CC(C)CC(O)(C#N)CC(C)(C)C: addition of hydrogen cyanide to the carbonyl group, -0.249, 0.255
CC(C)CC(=O)CC(C)(C)C + ClCl → CC(C)CC(=O)CC(C)(C)CCl + Cl: chlorination of a saturated carbon, -1.257, -1.232
CC(C)CC(=O)CC(C)(C)C + CO → COC(O)(CC(C)C)CC(C)(C)C: addition of methanol to the carbonyl group, -0.130, 0.471
CC(C)CC(=O)CC(C)(C)C + C → CC(C)C + CCC(=O)CC(C)C: exchange of groups with methane, 0.170, 0.047
CC(C)CC(=O)CC(C)(C)C + ClCl → CC(C)C(Cl)C(=O)CC(C)(C)C + Cl: chlorination of a saturated carbon, -1.216, -1.189
CC(C)CC(=O)CC(C)(C)C + CN → CN=C(CC(C)C)CC(C)(C)C + O: imine formation with methylamine, 0.067, 0.113
CC(C)CC(=O)CC(C)(C)C + NO → CC(C)CC(CC(C)(C)C)=NO + O: oxime formation, -0.433, -0.356
CC(C)CC(=O)CC(C)(C)C + [H][H] → CC(C)CC(O)CC(C)(C)C: hydrogenation of the C=O bond, -0.511, -0.134
CC(C)CC(=O)CC(N)=O + NO → CC(C)CC(CC(N)=O)=NO + O: oxime formation, -0.533, -0.450
CC(C)CC(=O)CC(N)=O + ClCl → CC(C)CC(=O)C(Cl)C(N)=O + Cl: chlorination of a saturated carbon, -1.085, -1.064
CC(C)CC(=O)CC(N)=O + ClCl → CC(CCl)CC(=O)CC(N)=O + Cl: chlorination of a saturated carbon, -1.255, -1.229
CC(C)CC(=O)CC(N)=O + C → CCC(C)C + NC(=O)CC=O: exchange of groups with methane, 0.483, 0.367
CC(C)CC(=O)CC(N)=O + CO → COC(O)(CC(N)=O)CC(C)C: addition of methanol to the carbonyl group, -0.412, 0.178
CC(C)CC(=O)CC(N)=O + [H][H] → CC(C)CC(O)CC(N)=O: hydrogenation of the C=O bond, -0.642, -0.268
CC(C)CC(=O)CC(N)=O + O → CC(C)CC(=O)CC(=O)O + N: hydrolysis of the C(=O)-N bond, 0.128, 0.135
CC(C)CC(=O)CC(N)=O + CN → CN=C(CC(N)=O)CC(C)C + O: imine formation with methylamine, -0.046, 0.004